## Computed proton affinities (isolated molecules, 298.15 K, from a machine-learned potential, ±2 kJ/mol)

### CC(=O)OCOC(=O)C(N)C(C)C

ion formed                    atom  proton affinity (kJ/mol)
CC(=O)OCOC(=O)C([NH3+])C(C)C  N     940.2
CC(=O)OCOC(=[OH+])C(N)C(C)C   O     894.2
CC(=[OH+])OCOC(=O)C(N)C(C)C   O     858.2

### COCS

ion formed  atom  proton affinity (kJ/mol)
C[OH+]CS    O     785.7
COC[SH2+]   S     781.7

### CSC(C=O)Cc1ccco1

ion formed            atom  proton affinity (kJ/mol)
C[SH+]C(C=O)Cc1ccco1  S     840.1

### O=C(C=CBr)Cc1ccc(F)cc1

ion formed                  atom  proton affinity (kJ/mol)
[OH+]=C(C=CBr)Cc1ccc(F)cc1  O     857.3

### O=CC=CC=CCC(=O)O

ion formed            atom  proton affinity (kJ/mol)
O=C(O)CC=CC=CC=[OH+]  O     859.9
O=CC=CC=CCC(O)=[OH+]  O     849.0

### CN(CC#N)C(=O)CC(=O)O

ion formed                atom  proton affinity (kJ/mol)
CN(CC#N)C(=[OH+])CC(=O)O  O     886.2

### C=CC1OCCCC1N

ion formed         atom  proton affinity (kJ/mol)
C=CC1OCCCC1[NH3+]  N     943.9
C=CC1[OH+]CCCC1N   O     871.7

### CN(C)C1COC(C(=O)O)C1

ion formed                atom  proton affinity (kJ/mol)
C[NH+](C)C1COC(C(=O)O)C1  N     972.0
CN(C)C1C[OH+]C(C(=O)O)C1  O     852.4

### O=CC(F)C=CS

ion formed        atom  proton affinity (kJ/mol)
[OH+]=CC(F)C=CS   O     778.3
O=CC(F)C=C[SH2+]  S     758.2

### Cc1cocc1O

ion formed      atom  proton affinity (kJ/mol)
Cc1cocc1[OH2+]  O     729.3

### CC(F)Oc1cccc(C(=O)Oc2ccccc2)c1

ion formed                          atom  proton affinity (kJ/mol)
CC(F)Oc1cccc(C(=[OH+])Oc2ccccc2)c1  O     869.5
CC(F)[OH+]c1cccc(C(=O)Oc2ccccc2)c1  O     764.8

### O=C(O)CC1=CC1F

ion formed           atom  proton affinity (kJ/mol)
OC(=[OH+])CC1=CC1F   O     823.9
O=C([OH2+])CC1=CC1F  O     751.2